A relaxed molecule: computed positions (Å); atoms in the order of the SMILES, hydrogens last

C[S@@](=O)[C@H]1O[C@H]1C(C)(C)C:

atom  x (Å)   y (Å)   z (Å)
C1    1.261   3.126   -0.916
S2    1.097   1.906   0.391
O3    0.915   2.644   1.664
C4    -0.577  1.439   -0.094
O5    -0.758  0.805   -1.348
C6    -1.080  0.066   -0.152
C7    -0.338  -1.221  0.165
C8    0.979   -1.355  -0.595
C9    -0.099  -1.270  1.674
C10   -1.254  -2.376  -0.245
H11   2.244   3.577   -0.813
H12   1.167   2.624   -1.876
H13   0.484   3.878   -0.781
H14   -1.255  2.256   0.146
H15   -2.155  -0.011  0.003
H16   1.705   -0.603  -0.302
H17   0.816   -1.276  -1.670
H18   1.407   -2.335  -0.383
H19   -1.034  -1.148  2.224
H20   0.584   -0.482  1.996
H21   0.332   -2.232  1.953
H22   -1.474  -2.337  -1.313
H23   -2.198  -2.344  0.302
H24   -0.773  -3.331  -0.032

Bonds of each atom but hydrogen, with their lengths:
C1: S2 1.795, H11 1.086, H12 1.087, H13 1.090
S2: C1 1.795, O3 1.483, C4 1.804
O3: S2 1.483
C4: S2 1.804, O5 1.417, C6 1.463, H14 1.088
O5: C4 1.417, C6 1.442
C6: C4 1.463, O5 1.442, C7 1.519, H15 1.089
C7: C6 1.519, C8 1.526, C9 1.529, C10 1.530
C8: C7 1.526, H16 1.086, H17 1.090, H18 1.090
C9: C7 1.529, H19 1.092, H20 1.091, H21 1.090
C10: C7 1.530, H22 1.091, H23 1.091, H24 1.090

Angles: C1–S2–O3 107°, C1–S2–C4 94°, O3–S2–C4 104°, S2–C4–O5 118°, S2–C4–C6 125°, O5–C4–C6 60°, C4–O5–C6 62°, C4–C6–O5 58°, C4–C6–C7 128°, O5–C6–C7 120°, C6–C7–C8 113°, C6–C7–C9 108°, C6–C7–C10 107°, C8–C7–C9 111°, C8–C7–C10 108°, C9–C7–C10 110°